## Computed reaction enthalpies from bond strengths (gas phase, 298.15 K, bond dissociation enthalpies in kJ/mol, ±3 kJ/mol)

CN(C)c1ccc2cc(S(C)(=O)=O)oc2c1 + N (ammonia) → CS(=O)(=O)c1cc2ccc(N)cc2o1 + CNC (dimethylamine); broken C-N in CN(C)c1ccc2cc(S(C)(=O)=O)oc2c1 400, N-H in N (ammonia) 449; formed C-N in CS(=O)(=O)c1cc2ccc(N)cc2o1 439, N-H in CNC (dimethylamine) 393; ΔH 849 - 832 = 17 kJ/mol

CN(C)c1ccc2cc([N+](=O)[O-])oc2c1 + Cl (hydrogen chloride) → CN(C)c1ccc2cc(Cl)oc2c1 + O=[NH+][O-]; broken C-N in CN(C)c1ccc2cc([N+](=O)[O-])oc2c1 320, Cl-H in Cl (hydrogen chloride) 431; formed C-Cl in CN(C)c1ccc2cc(Cl)oc2c1 425, N-H in O=[NH+][O-] 294; ΔH 751 - 719 = 32 kJ/mol

COC(=O)c1cc2ccc(C(N)=O)cc2o1 + C (methane) → COC(C)=O (methyl acetate) + NC(=O)c1ccc2ccoc2c1; broken C-C in COC(=O)c1cc2ccc(C(N)=O)cc2o1 471, C-H in C (methane) 438; formed C-C in COC(C)=O (methyl acetate) 395, C-H in NC(=O)c1ccc2ccoc2c1 500; ΔH 909 - 895 = 14 kJ/mol

COC(=O)c1cc2ccc(C)cc2o1 + N (ammonia) → COC(=O)c1cc2ccc(CN)cc2o1 + [H][H] (hydrogen); broken C-H in COC(=O)c1cc2ccc(C)cc2o1 370, N-H in N (ammonia) 449; formed C-N in COC(=O)c1cc2ccc(CN)cc2o1 302, H-H in [H][H] (hydrogen) 435; ΔH 819 - 737 = 82 kJ/mol